Electron affinities of radicals (computed, gas phase, 298.15 K, machine-learned potential, ±0.5 kcal/mol):

radical: anion; electron affinity (kcal/mol)
CSCN(C)C=C[NH]: CSCN(C)C=C[NH-]; 24.4